Calculated positions (Å) and forces (kJ/mol/Å, ±0.9), distorted molecules. Atoms in the order of the SMILES, hydrogens last

C=C(CO/C=C/Cl)[N+](=O)[O-]

Energy above the relaxed shape: 745.4 kJ/mol

Positions:
C1 -0.022 -2.244 -0.813
C2 -0.633 -1.070 -0.360
C3 -0.313 -0.076 0.081
O4 1.204 0.302 -0.048
C5 1.652 1.364 0.126
C6 1.062 2.577 0.555
Cl7 1.951 3.954 1.154
N8 -2.019 -1.527 -0.121
O9 -2.622 -2.597 -0.473
O10 -2.759 -0.668 0.251
H11 1.239 -2.019 -0.867
H12 -0.218 -3.307 -1.054
H13 -0.465 0.291 1.109
H14 -0.901 0.826 -0.532
H15 2.675 1.289 0.110
H16 0.026 2.543 0.750

Forces:
C1 596.4 280.2 26.7
C2 -669.5 -2962.6 -994.5
C3 814.3 2798.6 845.4
O4 -677.1 -1261.7 -283.4
C5 190.8 1299.9 369.6
C6 141.3 -270.2 -75.7
Cl7 -23.2 -63.1 -49.0
N8 -427.7 -120.1 -174.4
O9 340.5 40.5 21.1
O10 -65.6 309.7 185.2
H11 -349.4 -79.4 -10.7
H12 -101.2 135.3 27.9
H13 -55.7 -78.9 -3.0
H14 121.3 -138.5 122.8
H15 260.9 54.9 -26.4
H16 -96.0 55.5 18.5

NCn1cccc1

Energy above the relaxed shape: 18.1 kJ/mol

Positions:
N1 2.285 0.314 -0.656
C2 0.968 0.366 -1.225
N3 -0.154 0.061 -0.311
C4 -0.754 0.991 0.543
C5 -1.621 0.296 1.316
C6 -1.538 -1.047 0.925
C7 -0.600 -1.168 -0.047
H8 2.381 0.952 0.097
H9 2.481 -0.635 -0.315
H10 0.797 1.392 -1.599
H11 0.926 -0.290 -2.083
H12 -0.497 2.015 0.499
H13 -2.280 0.742 2.106
H14 -2.103 -1.873 1.341
H15 -0.260 -2.030 -0.631

Forces:
N1 11.3 -135.5 -49.8
C2 -53.3 104.8 28.3
N3 135.1 205.5 -72.8
C4 78.7 -102.3 -107.7
C5 -134.9 80.3 151.3
C6 -98.9 -153.2 107.6
C7 -10.0 -110.5 -59.6
H8 5.6 47.1 69.1
H9 -4.7 69.4 -11.8
H10 4.0 -46.9 18.8
H11 -14.6 -29.8 -1.6
H12 17.5 68.2 -7.1
H13 76.4 -62.6 -97.1
H14 7.6 20.9 -6.5
H15 -19.9 44.9 39.0

N#C[C@H](CF)c1ccco1

Energy above the relaxed shape: 21.3 kJ/mol

Positions:
N1 -2.407 -2.072 0.691
C2 -1.808 -1.300 0.107
C3 -0.997 -0.323 -0.675
C4 -0.258 -1.008 -1.846
F5 -1.248 -1.466 -2.743
C6 -0.036 0.320 0.276
C7 0.393 0.108 1.541
C8 1.356 1.115 1.844
C9 1.519 1.798 0.678
O10 0.667 1.376 -0.310
H11 -1.660 0.456 -1.049
H12 0.367 -0.308 -2.305
H13 0.264 -1.871 -1.484
H14 -0.031 -0.678 2.150
H15 1.881 1.205 2.761
H16 2.100 2.645 0.449

Forces:
N1 -97.3 -125.5 103.6
C2 126.1 160.7 -165.4
C3 -2.2 -56.1 81.5
C4 -248.9 -74.1 74.4
F5 84.2 41.8 38.2
C6 71.9 67.1 -101.1
C7 -99.2 -47.8 -11.3
C8 -9.5 -42.3 -117.3
C9 -50.7 -0.3 42.5
O10 -0.6 -71.1 131.3
H11 -7.3 -10.1 -20.6
H12 85.5 87.1 -88.7
H13 41.9 -36.4 9.2
H14 22.2 18.8 17.5
H15 33.6 28.6 35.9
H16 50.3 59.7 -29.5

CC(=O)NC/N=C/C(C)(C)C

Energy above the relaxed shape: 40.0 kJ/mol

Positions:
C1 -1.107 -3.914 0.082
C2 -1.153 -2.568 -0.529
O3 -2.004 -1.745 -0.316
N4 -0.135 -2.304 -1.435
C5 0.066 -0.960 -2.002
N6 0.705 -0.139 -0.983
C7 -0.043 0.788 -0.505
C8 0.441 1.730 0.582
C9 -0.444 1.548 1.780
C10 0.289 3.207 0.049
C11 1.878 1.523 0.925
H12 -2.071 -4.366 -0.040
H13 -0.351 -4.576 -0.269
H14 -0.898 -3.818 1.124
H15 0.664 -2.972 -1.436
H16 0.700 -1.068 -2.843
H17 -0.961 -0.637 -2.259
H18 -1.063 0.961 -0.871
H19 -0.364 0.555 2.165
H20 -1.514 1.685 1.500
H21 -0.181 2.262 2.538
H22 -0.772 3.363 -0.306
H23 0.528 3.914 0.783
H24 0.920 3.357 -0.866
H25 2.067 0.521 1.315
H26 2.553 1.602 0.113
H27 2.209 2.182 1.724

Forces:
C1 -23.6 -20.3 34.1
C2 161.1 53.1 -149.0
O3 -92.6 47.9 44.8
N4 93.9 -99.9 5.2
C5 -127.1 -104.0 167.6
N6 -72.2 80.4 -6.3
C7 94.5 -9.1 -3.0
C8 -19.0 116.3 -125.8
C9 -130.1 25.5 -40.8
C10 -117.3 -179.8 -233.2
C11 50.9 -102.9 129.9
H12 -45.1 -28.4 4.8
H13 51.3 -31.5 -71.4
H14 -15.5 23.5 86.3
H15 -103.1 102.1 -5.7
H16 47.8 7.3 -81.9
H17 58.0 20.6 -11.0
H18 2.9 -9.3 4.8
H19 15.7 -67.9 38.7
H20 65.4 4.7 23.6
H21 3.0 29.7 46.1
H22 91.4 -1.5 50.3
H23 36.4 93.5 106.3
H24 -32.5 -9.6 87.0
H25 -24.5 -11.4 -1.3
H26 42.3 36.0 -98.0
H27 -12.2 34.8 -2.3

COC(=O)[C@H](CSC)OC(C)=O

Energy above the relaxed shape: 287.7 kJ/mol

Positions:
C1 3.411 -0.393 -0.909
O2 2.315 -0.716 0.061
C3 1.290 -0.008 -0.157
O4 1.077 0.780 -1.065
C5 0.120 -0.452 0.881
C6 -0.313 -1.824 0.645
S7 -0.547 -2.296 -1.090
C8 -1.771 -1.093 -1.614
O9 -0.953 0.505 0.716
C10 -0.806 1.645 1.245
C11 -1.991 2.654 1.068
O12 0.307 2.057 1.772
H13 4.261 -1.122 -0.625
H14 2.953 -0.635 -1.904
H15 3.600 0.539 -0.806
H16 0.549 -0.350 1.769
H17 -1.323 -1.955 1.128
H18 0.457 -2.615 1.136
H19 -2.623 -1.270 -0.947
H20 -2.065 -1.559 -2.643
H21 -1.318 -0.278 -1.706
H22 -1.855 3.530 1.460
H23 -2.098 2.821 -0.020
H24 -2.981 2.149 1.332

Forces:
C1 -150.9 -789.6 -42.8
O2 315.0 -69.1 -17.7
C3 -451.3 103.1 -36.7
O4 59.3 -59.3 97.7
C5 95.0 211.2 -435.7
C6 -67.8 -288.6 74.6
S7 78.9 -65.8 20.1
C8 -383.5 -862.3 -103.4
O9 -76.4 -315.2 -69.4
C10 386.9 582.2 255.6
C11 -145.0 -673.4 -307.5
O12 -401.9 -182.4 -159.6
H13 -139.1 139.5 -53.5
H14 84.9 30.2 77.7
H15 154.3 586.4 51.7
H16 137.3 61.0 393.6
H17 101.3 -6.2 -10.8
H18 -175.0 190.2 -118.1
H19 13.6 97.2 -24.1
H20 37.5 113.6 159.9
H21 277.3 698.0 -53.7
H22 96.4 441.8 272.2
H23 20.6 -19.8 27.2
H24 132.4 77.1 2.6

COCCC(O)(O)C(=O)O

Energy above the relaxed shape: 34.1 kJ/mol

Positions:
C1 -0.448 2.402 -1.393
O2 -0.488 1.418 -0.359
C3 0.836 1.070 0.082
C4 0.777 -0.052 1.017
C5 0.259 -1.396 0.500
O6 0.794 -2.427 1.300
O7 0.657 -1.489 -0.823
C8 -1.268 -1.566 0.521
O9 -1.744 -2.653 0.871
O10 -2.012 -0.621 0.052
H11 0.053 3.328 -1.143
H12 0.092 1.970 -2.308
H13 -1.493 2.615 -1.690
H14 1.396 0.743 -0.787
H15 1.316 1.966 0.577
H16 1.771 -0.256 1.419
H17 0.163 0.201 1.937
H18 0.098 -3.014 1.467
H19 0.634 -2.394 -1.087
H20 -1.505 0.176 -0.192

Forces:
C1 -24.0 -113.8 -179.5
O2 59.6 88.8 2.0
C3 3.7 137.0 -49.5
C4 -87.6 -90.4 268.1
C5 6.6 -11.9 84.8
O6 166.9 203.8 -82.7
O7 48.4 72.4 -50.7
C8 -48.1 -243.0 55.4
O9 71.5 153.4 -30.2
O10 -90.8 38.7 -15.7
H11 11.0 6.0 55.8
H12 -67.9 50.8 113.6
H13 60.7 -12.3 27.2
H14 29.5 29.7 -22.0
H15 -43.9 -84.0 -61.3
H16 5.2 3.3 -22.5
H17 56.7 -14.0 -96.6
H18 -178.6 -143.2 33.7
H19 -9.5 -96.7 -22.5
H20 30.4 25.7 -7.2

O=C(O)CCOC(=O)/C=C/c1cccs1

Energy above the relaxed shape: 584.0 kJ/mol

Positions:
O1 -0.975 -1.790 4.222
C2 -0.931 -2.409 3.200
O3 -1.572 -3.383 2.835
C4 0.398 -2.737 2.516
C5 1.336 -1.348 2.640
O6 0.607 -0.500 1.860
C7 1.070 -0.351 0.531
O8 1.758 -1.214 0.044
C9 0.234 0.607 -0.326
C10 0.495 0.690 -1.496
C11 -0.192 1.750 -2.523
C12 0.118 1.940 -3.738
C13 -0.733 3.047 -4.357
C14 -1.555 3.653 -3.568
S15 -1.346 2.968 -1.779
H16 -2.531 -3.317 3.449
H17 1.157 -3.420 3.189
H18 0.298 -2.937 1.505
H19 2.373 -1.462 2.318
H20 1.273 -0.947 3.681
H21 -0.374 1.399 0.408
H22 1.139 0.032 -1.976
H23 0.631 1.331 -4.380
H24 -0.608 3.434 -5.373
H25 -2.007 4.519 -3.514

Forces:
O1 -156.7 149.5 43.7
C2 729.9 81.3 197.9
O3 -995.2 -377.7 70.9
C4 545.8 326.1 363.4
C5 -139.2 -269.4 114.8
O6 34.2 367.4 -312.2
C7 -251.7 -220.2 32.3
O8 76.0 85.2 17.0
C9 -182.2 150.7 1353.1
C10 -93.2 367.4 -1148.9
C11 -16.6 -147.9 803.2
C12 -239.7 321.6 -460.4
C13 270.1 -162.7 -180.1
C14 124.1 -327.5 503.9
S15 70.1 -69.5 -310.5
H16 330.5 -62.1 -223.1
H17 -265.5 68.9 -169.9
H18 13.6 -88.4 -163.0
H19 -26.1 -19.3 -8.6
H20 9.4 -57.2 -76.6
H21 119.3 -211.7 -237.4
H22 116.2 -105.7 -70.0
H23 158.1 -136.8 -103.9
H24 13.1 -51.3 20.8
H25 -244.5 389.2 -56.6

Cc1ccc(C(=N)CN)cc1

Energy above the relaxed shape: 391.3 kJ/mol

Positions:
C1 0.926 -2.785 -2.578
C2 0.487 -1.647 -1.634
C3 -0.764 -0.897 -1.919
C4 -1.039 0.067 -0.822
C5 -0.425 0.313 0.271
C6 -0.809 1.350 1.237
N7 -1.894 1.563 1.512
C8 0.423 1.958 2.015
N9 -0.123 3.146 2.863
C10 0.855 -0.391 0.403
C11 1.150 -1.438 -0.544
H12 1.480 -3.507 -2.202
H13 0.047 -3.207 -3.075
H14 1.471 -2.183 -3.417
H15 -1.329 -1.108 -2.644
H16 -1.974 0.564 -1.021
H17 -2.616 1.019 0.970
H18 1.066 2.411 1.235
H19 0.928 1.291 2.655
H20 -0.844 2.806 3.425
H21 -0.459 3.940 2.101
H22 1.520 -0.376 1.208
H23 2.181 -1.965 -0.425

Forces:
C1 -255.4 550.8 -346.4
C2 -497.2 -143.7 -508.7
C3 749.3 156.4 944.3
C4 -453.1 -246.9 -779.7
C5 669.0 -63.6 350.3
C6 1202.3 -340.8 -171.0
N7 -1263.7 241.7 262.6
C8 -304.7 366.5 -77.4
N9 242.7 153.6 -414.5
C10 -210.8 -150.1 -202.7
C11 455.3 208.0 503.8
H12 261.0 -289.7 189.8
H13 15.6 -2.1 14.1
H14 -49.7 -146.9 116.0
H15 -426.3 -115.7 -532.7
H16 -36.4 49.1 13.1
H17 96.3 74.8 62.8
H18 4.9 -47.3 67.1
H19 47.9 -84.9 46.8
H20 -167.9 -22.2 49.3
H21 57.4 -283.9 283.8
H22 60.0 62.4 123.9
H23 -196.0 74.6 5.2